Calculated acidities (gas phase, 298.15 K, ±0.6 kcal/mol)

CC(=O)c1cccc(CCS)c1

ion formed: atom, deprotonation enthalpy (kcal/mol)
CC(=O)c1cccc(CC[S-])c1: S, 345.1
[CH2-]C(=O)c1cccc(CCS)c1: C, 360.0

CC(=O)c1cccc(CC[N+](=O)[O-])c1

CC(=O)c1cccc(C[CH-][N+](=O)[O-])c1: C, 345.8
[CH2-]C(=O)c1cccc(CC[N+](=O)[O-])c1: C, 356.9